**Conformers (calculated, gas phase, atoms numbered as in the SMILES, hydrogens last, machine-learned potential, ±0.4 kJ/mol)**

C#CCC[C@@H](C)ON=O

conformer	shape	relative energy (kJ/mol)
1	C2-C3-C4-C5 -61°; C3-C4-C5-C6 178°; C4-C5-O7-N8 143°; C5-O7-N8-O9 179°	0.00
2	C2-C3-C4-C5 -178°; C3-C4-C5-C6 178°; C4-C5-O7-N8 145°; C5-O7-N8-O9 178°	2.98
3	C2-C3-C4-C5 57°; C3-C4-C5-C6 62°; C4-C5-O7-N8 93°; C5-O7-N8-O9 -178°	4.34
4	C2-C3-C4-C5 -176°; C3-C4-C5-C6 -59°; C4-C5-O7-N8 92°; C5-O7-N8-O9 -178°	6.35
5	C2-C3-C4-C5 -179°; C3-C4-C5-C6 -60°; C4-C5-O7-N8 145°; C5-O7-N8-O9 178°	6.82

18
C#CCC[C@@H](C)ON=O conformer 1, 0.00 kJ/mol
C 2.998 -0.635 -0.708
C 1.969 -0.182 -1.143
C 0.705 0.373 -1.624
C -0.112 1.013 -0.501
C -0.504 0.032 0.586
C -1.273 0.681 1.715
O -1.335 -0.969 -0.044
N -1.068 -2.238 0.516
O -1.753 -3.061 0.037
H 3.909 -1.037 -0.339
H 0.911 1.116 -2.395
H 0.121 -0.420 -2.092
H 0.462 1.818 -0.042
H -1.018 1.452 -0.922
H 0.383 -0.477 0.965
H -1.550 -0.059 2.463
H -0.663 1.446 2.195
H -2.182 1.148 1.335

18
C#CCC[C@@H](C)ON=O conformer 2, 2.98 kJ/mol
C -2.587 -0.088 2.934
C -1.636 0.181 2.245
C -0.493 0.479 1.387
C -0.430 -0.451 0.176
C 0.775 -0.185 -0.702
C 0.871 -1.135 -1.875
O 0.644 1.168 -1.192
N 1.919 1.766 -1.296
O 1.840 2.853 -1.729
H -3.423 -0.315 3.549
H -0.554 1.514 1.049
H 0.426 0.388 1.970
H -0.387 -1.488 0.513
H -1.339 -0.344 -0.418
H 1.690 -0.223 -0.105
H 1.736 -0.895 -2.490
H 0.970 -2.161 -1.523
H -0.024 -1.063 -2.492

18
C#CCC[C@@H](C)ON=O conformer 3, 4.34 kJ/mol
C 0.061 2.711 1.458
C -0.236 1.548 1.569
C -0.597 0.134 1.654
C -0.908 -0.476 0.284
C 0.230 -0.344 -0.713
C 1.502 -1.044 -0.292
O -0.185 -0.959 -1.953
N -0.756 0.015 -2.799
O -1.132 -0.466 -3.802
H 0.318 3.738 1.370
H -1.470 0.028 2.297
H 0.214 -0.413 2.136
H -1.141 -1.535 0.408
H -1.791 0.008 -0.134
H 0.424 0.709 -0.916
H 2.239 -0.990 -1.090
H 1.922 -0.570 0.593
H 1.308 -2.093 -0.071

18
C#CCC[C@@H](C)ON=O conformer 4, 6.35 kJ/mol
C 0.941 -3.632 0.193
C 0.795 -2.477 -0.118
C 0.603 -1.069 -0.458
C -0.073 -0.304 0.682
C -0.390 1.143 0.343
C 0.811 1.979 -0.043
O -1.298 1.187 -0.781
N -2.632 1.212 -0.313
O -3.392 1.203 -1.207
H 1.074 -4.652 0.456
H 1.573 -0.629 -0.689
H -0.005 -0.994 -1.360
H 0.567 -0.325 1.567
H -1.002 -0.810 0.949
H -0.906 1.597 1.190
H 0.516 3.015 -0.196
H 1.259 1.615 -0.965
H 1.560 1.941 0.747

C#CCC[C@@H](C)OOC

conformer	shape	relative energy (kJ/mol)
1	C2-C3-C4-C5 -61°; C3-C4-C5-C6 177°; C4-C5-O7-O8 167°; C5-O7-O8-C9 -107°	0.00
2	C2-C3-C4-C5 -177°; C3-C4-C5-C6 176°; C4-C5-O7-O8 171°; C5-O7-O8-C9 -123°	4.13
3	C2-C3-C4-C5 -177°; C3-C4-C5-C6 -178°; C4-C5-O7-O8 -60°; C5-O7-O8-C9 -133°	4.81
4	C2-C3-C4-C5 57°; C3-C4-C5-C6 64°; C4-C5-O7-O8 67°; C5-O7-O8-C9 109°	5.38
5	C2-C3-C4-C5 -179°; C3-C4-C5-C6 -62°; C4-C5-O7-O8 63°; C5-O7-O8-C9 125°	5.83

C=C[C@@H](C)CCC(=O)O

conformer	shape	relative energy (kJ/mol)
1	C1-C2-C3-C4 120°; C2-C3-C5-C6 61°; C3-C5-C6-C7 68°; C5-C6-C7-O8 14°; C6-C7-O9-H21 -178°	0.00
2	C1-C2-C3-C4 119°; C2-C3-C5-C6 63°; C3-C5-C6-C7 179°; C5-C6-C7-O8 2°; C6-C7-O9-H21 -180°	1.87
3	C1-C2-C3-C4 121°; C2-C3-C5-C6 177°; C3-C5-C6-C7 -67°; C5-C6-C7-O8 -16°; C6-C7-O9-H21 178°	5.44
4	C1-C2-C3-C4 -3°; C2-C3-C5-C6 -65°; C3-C5-C6-C7 177°; C5-C6-C7-O8 0°; C6-C7-O9-H21 180°	5.58
5	C1-C2-C3-C4 119°; C2-C3-C5-C6 175°; C3-C5-C6-C7 -177°; C5-C6-C7-O8 -6°; C6-C7-O9-H21 179°	6.23

C=C[C@@H](C)CCC(=O)OC

conformer	shape	relative energy (kJ/mol)
1	C1-C2-C3-C4 121°; C2-C3-C5-C6 60°; C3-C5-C6-C7 -79°; C5-C6-C7-O8 -35°; C6-C7-O9-C10 179°	0.00
2	C1-C2-C3-C4 119°; C2-C3-C5-C6 63°; C3-C5-C6-C7 179°; C5-C6-C7-O8 2°; C6-C7-O9-C10 180°	0.90
3	C1-C2-C3-C4 128°; C2-C3-C5-C6 65°; C3-C5-C6-C7 60°; C5-C6-C7-O8 -120°; C6-C7-O9-C10 -179°	1.86
4	C1-C2-C3-C4 -4°; C2-C3-C5-C6 173°; C3-C5-C6-C7 -66°; C5-C6-C7-O8 -22°; C6-C7-O9-C10 177°	3.80
5	C1-C2-C3-C4 121°; C2-C3-C5-C6 179°; C3-C5-C6-C7 -65°; C5-C6-C7-O8 -21°; C6-C7-O9-C10 177°	3.87